# Bond lengths and angles, calculated (gas phase, atoms numbered as in the SMILES, hydrogens last)

## C1CC[C@]23CCNC[C@@H]2CCC[C@H]3C1

| bond | length (Å) |
| --- | --- |
| C1-C2 | 1.532 |
| C2-C3 | 1.535 |
| C3-C4 | 1.540 |
| C4-C5 | 1.539 |
| C5-C6 | 1.530 |
| C6-N7 | 1.463 |
| N7-C8 | 1.465 |
| C8-C9 | 1.516 |
| C9-C10 | 1.519 |
| C10-C11 | 1.546 |
| C11-C12 | 1.546 |
| C12-C13 | 1.521 |
| C13-C14 | 1.520 |
| C14-C1 | 1.532 |
| C9-C4 | 1.545 |
| C13-C4 | 1.548 |

| angle | value (degrees) |
| --- | --- |
| C2-C1-C14 | 113.3 |
| C1-C2-C3 | 113.9 |
| C2-C3-C4 | 110.7 |
| C3-C4-C5 | 109.8 |
| C3-C4-C9 | 115.7 |
| C3-C4-C13 | 104.3 |
| C5-C4-C9 | 103.7 |
| C5-C4-C13 | 115.7 |
| C9-C4-C13 | 108.0 |
| C4-C5-C6 | 110.3 |
| C5-C6-N7 | 111.9 |
| C6-N7-C8 | 114.3 |
| N7-C8-C9 | 106.7 |
| C8-C9-C10 | 119.2 |

## C1CC[C@]23CCO[C@@H]2CC[C@H]3C1

| bond | length (Å) |
| --- | --- |
| C1-C2 | 1.546 |
| C2-C3 | 1.549 |
| C3-C4 | 1.532 |
| C4-C5 | 1.540 |
| C5-C6 | 1.574 |
| C6-O7 | 1.452 |
| O7-C8 | 1.410 |
| C8-C9 | 1.512 |
| C9-C10 | 1.563 |
| C10-C11 | 1.540 |
| C11-C12 | 1.513 |
| C12-C1 | 1.544 |
| C8-C4 | 1.521 |
| C11-C4 | 1.541 |

| angle | value (degrees) |
| --- | --- |
| C2-C1-C12 | 115.2 |
| C1-C2-C3 | 116.9 |
| C2-C3-C4 | 106.0 |
| C3-C4-C5 | 106.0 |
| C3-C4-C8 | 122.4 |
| C3-C4-C11 | 104.0 |
| C5-C4-C8 | 94.7 |
| C5-C4-C11 | 130.5 |
| C8-C4-C11 | 101.3 |
| C4-C5-C6 | 99.4 |
| C5-C6-O7 | 108.5 |
| C6-O7-C8 | 100.1 |
| O7-C8-C9 | 130.4 |
| O7-C8-C4 | 104.8 |